Tautomers, calculated (isolated molecules, 298.15 K, ±1.2 kJ/mol)

tautomer A: tautomer B; ΔH (A to B) (kJ/mol); ΔG (A to B) (kJ/mol); B at equilibrium (%)
C=C(O)N=C[SiH3]: CC(=O)N=C[SiH3]; -61; -60; >99